**Geometry (computed, gas phase, Å, at the energy minimum)**

**OCC[C@@H]1C[C@@H]1C1CC1, C8H14O**

Rotational constants (GHz): 2.190, 1.293, 0.892

23
C8H14O
O 0.5958 1.5954 -1.6964
C 0.6115 0.4028 -2.4618
C -0.1734 -0.7269 -1.8174
C 0.4952 -1.2752 -0.5814
C -0.3025 -2.0310 0.4460
C 0.2917 -0.6975 0.8032
C -0.5858 0.4753 1.0725
C 0.0360 1.7700 1.5325
C -0.7666 0.9309 2.4903
H 0.7323 1.3616 -0.7745
H 1.6421 0.0751 -2.6397
H 0.1763 0.6624 -3.4254
H -0.2763 -1.5367 -2.5449
H -1.1821 -0.3766 -1.5903
H 1.4926 -1.6576 -0.7641
H 0.1200 -2.9231 0.8826
H -1.3739 -2.0574 0.3007
H 1.1656 -0.7340 1.4434
H -1.4508 0.5733 0.4314
H -0.3931 2.6957 1.1814
H 1.1084 1.7864 1.6684
H -0.2265 0.3908 3.2538
H -1.7366 1.2963 2.7897

**OCC[C@@H]1C[C@H]1C1CC1, C8H14O**

Rotational constants (GHz): 2.383, 1.168, 0.906

23
C8H14O
O -1.5597 2.0765 0.3819
C -1.8896 1.1196 1.3759
C -0.6690 0.4148 1.9430
C 0.0361 -0.4249 0.9094
C 1.4926 -0.7594 1.0647
C 1.0557 0.2047 -0.0043
C 1.1563 -0.1582 -1.4489
C 0.5727 -1.4307 -1.9880
C -0.0516 -0.1089 -2.3468
H -0.9967 1.6423 -0.2630
H -2.5877 0.3761 0.9744
H -2.4082 1.6708 2.1580
H -0.9868 -0.2177 2.7761
H 0.0208 1.1607 2.3450
H -0.5781 -1.2055 0.4750
H 2.0068 -0.3664 1.9298
H 1.8187 -1.7351 0.7353
H 1.2646 1.2472 0.2065
H 2.0863 0.1438 -1.9131
H 1.1294 -1.9514 -2.7515
H 0.0256 -2.0732 -1.3145
H -1.0061 0.1161 -1.8905
H 0.0678 0.2587 -3.3541

**C=C[C@@H]1CC[C@@H](C#N)C[C@@H]1C(C)C, C12H19N**

Rotational constants (GHz): 1.105, 0.621, 0.495

32
C12H19N
C -2.6261 1.3303 -0.7296
C -1.3284 1.0274 -0.7656
C -0.5026 0.7564 0.4591
C 0.4201 1.9514 0.7640
C 1.5475 2.0970 -0.2505
C 2.3802 0.8121 -0.3429
C 3.1265 0.5989 0.9041
N 3.6935 0.4295 1.8981
C 1.4741 -0.3922 -0.6327
C 0.3535 -0.5256 0.3977
C -0.4090 -1.8549 0.2441
C -1.5311 -1.9767 1.2690
C -0.9419 -2.1460 -1.1574
H -3.1809 1.5515 -1.6300
H -3.1677 1.3596 0.2078
H -0.8295 1.0076 -1.7289
H -1.1942 0.6635 1.2992
H -0.1713 2.8668 0.7927
H 0.8532 1.8128 1.7581
H 2.1889 2.9379 0.0127
H 1.1401 2.2999 -1.2427
H 3.1203 0.9112 -1.1384
H 2.0679 -1.3080 -0.6517
H 1.0639 -0.2569 -1.6348
H 0.8393 -0.5858 1.3797
H 0.3294 -2.6315 0.4714
H -1.1785 -1.7469 2.2754
H -1.9328 -2.9898 1.2756
H -2.3521 -1.2990 1.0319
H -1.3905 -3.1397 -1.1773
H -1.7088 -1.4312 -1.4493
H -0.1530 -2.1299 -1.9086

**C=C[C@@H]1CC[C@@H](C#N)C[C@H]1C(C)C, C12H19N**

Rotational constants (GHz): 1.061, 0.560, 0.410

32
C12H19N
C -1.6511 1.6180 2.4941
C -0.5509 0.9757 2.1051
C -0.5093 -0.0870 1.0512
C -0.1481 -1.4342 1.6878
C -0.0981 -2.5585 0.6640
C 0.8889 -2.2093 -0.4517
C 0.9356 -3.2734 -1.4577
N 0.9507 -4.1081 -2.2583
C 0.5228 -0.8718 -1.1027
C 0.4886 0.2546 -0.0703
C 0.2355 1.6352 -0.7004
C -1.1113 1.7434 -1.4084
C 1.3638 2.0399 -1.6442
H -1.6251 2.3626 3.2763
H -2.6098 1.4122 2.0349
H 0.3966 1.2066 2.5853
H -1.5092 -0.1794 0.6137
H 0.8265 -1.3433 2.1787
H -0.8724 -1.6722 2.4674
H 0.1880 -3.4988 1.1352
H -1.0867 -2.7055 0.2225
H 1.8915 -2.1288 -0.0217
H 1.2399 -0.6490 -1.8922
H -0.4564 -0.9767 -1.5763
H 1.4830 0.3028 0.3961
H 0.2281 2.3506 0.1259
H -1.2541 2.7567 -1.7834
H -1.9433 1.5195 -0.7418
H -1.1669 1.0688 -2.2637
H 1.3697 1.4310 -2.5487
H 2.3379 1.9409 -1.1634
H 1.2454 3.0781 -1.9534